Calculated bonds broken and formed (gas phase, 298.15 K, bond dissociation enthalpies in kcal/mol, from a machine-learned potential, ±0.5 kcal/mol)

CC(C)c1ccc(S)o1 + chlorine, ClCl -> CC(CCl)c1ccc(S)o1 + hydrogen chloride, Cl; broken C-H in CC(C)c1ccc(S)o1 102.4, Cl-Cl in chlorine, ClCl 57.8; formed C-Cl in CC(CCl)c1ccc(S)o1 85.2, H-Cl in hydrogen chloride, Cl 103.0; ΔH 160.2 - 188.2 = -28.0 kcal/mol